**Calculated enthalpies of isomers (isolated molecules, 298.15 K, machine-learned potential, ±0.02 eV)**

C15H21ClN6O2

isomer: enthalpy above the lowest of these (eV)
- CN(COC[C@H]1CCN[C@@H](Cl)N1)c1ccccc1Cc1nnon1: 0.148
- CN(COC[C@H]1CCN[C@H](Cl)N1)c1ccccc1Cc1nnon1: 0.000

C7H8N2O4S

- CC(=O)Oc1cnc(S(C)(=O)=O)cn1: 1.003
- CC(=O)Oc1ncc(S(C)(=O)=O)cn1: 0.737
- O=[N+]([O-])CNS(=O)(=O)c1ccccc1: 3.380
- COC(=O)c1cnc(S(C)(=O)=O)cn1: 1.268
- COC(=O)c1nccc(S(C)(=O)=O)n1: 1.179
- CNS(=O)(=O)c1cccc([N+](=O)[O-])c1: 3.524
- CC(=O)Oc1cnc(S(C)(=O)=O)nc1: 1.142
- COC(=O)c1ncc(S(C)(=O)=O)cn1: 1.243
- CS(=O)(=O)Oc1ncccc1C(N)=O: 0.000
- NS(=O)(=O)Cc1ccc([N+](=O)[O-])cc1: 3.007
- CS(=O)(=O)c1ccc(N[N+](=O)[O-])cc1: 4.006
- COC(=O)c1cnc(S(C)(=O)=O)nc1: 1.115

C9H11NO3

- CNc1ccc(OC)cc1C(=O)O: 0.418
- CCOc1cccc(O)c1/C=N/O: 2.172
- COC(=O)c1nc(C)cc(C)c1O: 0.000
- NC(=O)OCOCc1ccccc1: 0.205
- CCOc1ccncc1C(=O)OC: 0.957
- COC(=O)[C@H]1CCCc2ncoc21: 0.633
- CNc1ccc(CO)cc1C(=O)O: 0.058
- CCOc1cncc(C(=O)OC)c1: 0.876